**Conformers (computed, isolated molecules, atoms numbered as in the SMILES, hydrogens last, from a machine-learned potential, ±0.1 kcal/mol)**

**Cc1cncc2c1[C@@H](C)[C@H](N)[C@@H](Br)C2**

conformer: shape | energy above the lowest (kcal/mol)
- 1: C8-C10-N11-H25 174° | 0.00
- 2: C8-C10-N11-H25 170° | 3.32
- 3: C8-C10-N11-H25 -60° | 3.95
- 4: C8-C10-N11-H25 -172° | 6.44
- 5: C8-C10-N11-H25 -71° | 7.68

**Cc1cncc2c1C[C@@H](C)[C@@](Cl)(C(F)(F)F)C2**

- 1: C9-C11-C13-F14 -172° | 0.00
- 2: C9-C11-C13-F14 -60° | 1.11

**Cc1cncc2c1C[C@@H](C)[C@](Cl)(C(F)(F)F)C2**

- 1: C9-C11-C13-F14 -169° | 0.00
- 2: C9-C11-C13-F14 50° | 2.25

**Cc1cncc2c1NC[C@@H](S)[C@@H]2C(C)(C)C**

- 1: C9-C10-S11-H26 76°; C10-C12-C13-C14 159° | 0.00
- 2: C9-C10-S11-H26 64°; C10-C12-C13-C14 174° | 2.38

**Cc1cncc2cc([C@@H](O)[C@@H](O)S(N)(=O)=O)cc(NC(F)F)c12**

- 1: C7-C8-C9-O10 145°; C8-C9-O10-H31 70°; C8-C9-C11-O12 -178°; C9-C11-O12-H33 30°; C9-C11-S13-N14 -163°; hydrogen bond O10-H···O16 2.02 Å; hydrogen bond O12-H···O10 2.10 Å | 0.00
- 2: C7-C8-C9-O10 -14°; C8-C9-O10-H31 68°; C8-C9-C11-O12 -176°; C9-C11-O12-H33 29°; C9-C11-S13-N14 -163°; hydrogen bond O10-H···O15 1.97 Å; hydrogen bond O12-H···O10 2.10 Å | 0.35
- 3: C7-C8-C9-O10 145°; C8-C9-O10-H31 -57°; C8-C9-C11-O12 -169°; C9-C11-O12-H33 37°; C9-C11-S13-N14 -171°; hydrogen bond O12-H···O10 2.01 Å | 3.06
- 4: C7-C8-C9-O10 -25°; C8-C9-O10-H31 168°; C8-C9-C11-O12 56°; C9-C11-O12-H33 -174°; C9-C11-S13-N14 -61°; hydrogen bond O10-H···O16 1.98 Å | 3.09
- 5: C7-C8-C9-O10 142°; C8-C9-O10-H31 -65°; C8-C9-C11-O12 62°; C9-C11-O12-H33 169°; C9-C11-S13-N14 84° | 4.36

**Cc1cncc2cc([C@@H](O)[C@H](O)S(N)(=O)=O)cc(NC(F)F)c12**

- 1: C7-C8-C9-O10 -8°; C8-C9-O10-H31 -176°; C8-C9-C11-O12 -76°; C9-C11-O12-H33 -28°; C9-C11-S13-N14 174°; hydrogen bond O10-H···O15 2.06 Å; hydrogen bond O12-H···O10 2.10 Å | 0.00
- 2: C7-C8-C9-O10 161°; C8-C9-O10-H31 -175°; C8-C9-C11-O12 -76°; C9-C11-O12-H33 -30°; C9-C11-S13-N14 169°; hydrogen bond O10-H···O16 2.04 Å; hydrogen bond O12-H···O10 2.10 Å | 0.44
- 3: C7-C8-C9-O10 -34°; C8-C9-O10-H31 172°; C8-C9-C11-O12 -175°; C9-C11-O12-H33 -170°; C9-C11-S13-N14 -85°; hydrogen bond O10-H···O12 2.18 Å; hydrogen bond O12-H···O15 2.23 Å | 1.39
- 4: C7-C8-C9-O10 -10°; C8-C9-O10-H31 -175°; C8-C9-C11-O12 -75°; C9-C11-O12-H33 -30°; C9-C11-S13-N14 -69°; hydrogen bond O10-H···O16 2.02 Å; hydrogen bond O12-H···O10 2.11 Å | 1.84
- 5: C7-C8-C9-O10 -27°; C8-C9-O10-H31 173°; C8-C9-C11-O12 -177°; C9-C11-O12-H33 -176°; C9-C11-S13-N14 45°; hydrogen bond O10-H···O12 2.18 Å; hydrogen bond O12-H···O16 2.21 Å | 2.45